# Electron affinities of radicals (computed, isolated molecules, 298.15 K, ±0.5 kcal/mol)

radical                          anion                             electron affinity (kcal/mol)
[CH2]C(=O)C1CC1C=CC(=O)O         [CH2-]C(=O)C1CC1C=CC(=O)O         50.7
CC(=O)[C]1CC1C=CC(=O)O           CC(=O)[C-]1CC1C=CC(=O)O           52.8
CC(=O)C1CC1C=CC([O])=O           CC(=O)C1CC1C=CC(=O)[O-]           82.0
[CH2]C(=O)C1CC1C=CC1CCC1         [CH2-]C(=O)C1CC1C=CC1CCC1         45.7
CC(=O)[C]1CC1C=CC1CCC1           CC(=O)[C-]1CC1C=CC1CCC1           44.0
[CH2]C(=O)C1CC1C=CCCO            [CH2-]C(=O)C1CC1C=CCCO            53.4
CC(=O)[C]1CC1C=CCCO              CC(=O)[C-]1CC1C=CCCO              48.2
CC(=O)C1CC1C=CCC[O]              CC(=O)C1CC1C=CCC[O-]              53.9
[CH2]C(=O)C1CC1C=CCN             [CH2-]C(=O)C1CC1C=CCN             47.4
CC(=O)[C]1CC1C=CCN               CC(=O)[C-]1CC1C=CCN               44.4
CC(=O)C1CC1C=CC[NH]              CC(=O)C1CC1C=CC[NH-]              26.2
[CH2]C(=O)C1CC1C=CO              [CH2-]C(=O)C1CC1C=CO              57.1
CC(=O)[C]1CC1C=CO                CC(=O)[C-]1CC1C=CO                54.5
CC(=O)C1CC1C=C[O]                CC(=O)C1CC1C=C[O-]                48.2
[CH2]C(=O)C=CC1CC1B(O)O          [CH2-]C(=O)C=CC1CC1B(O)O          53.9
CC(=O)C=CC1CC1B([O])O            CC(=O)C=CC1CC1B([O-])O            80.2
[CH2]C(=O)C=CC1CC1c1ccc(C#N)cc1  [CH2-]C(=O)C=CC1CC1c1ccc(C#N)cc1  52.7
[CH2]C(=O)CC1CC1C=CB(O)O         [CH2-]C(=O)CC1CC1C=CB(O)O         59.3
CC(=O)[CH]C1CC1C=CB(O)O          CC(=O)[CH-]C1CC1C=CB(O)O          55.4
CC(=O)CC1CC1C=CB([O])O           CC(=O)CC1CC1C=CB([O-])O           73.0